# Electron affinities of radicals, calculated (gas phase, 298.15 K, ±0.5 kcal/mol)

radical: anion, electron affinity (kcal/mol)
- [C]#CC=C=C: [C-]#CC=C=C, 70.9
- [C]#CC=C=CCC(=O)O: [C-]#CC=C=CCC(=O)O, 79.8
- C#CC=C=C[CH]C(=O)O: C#CC=C=C[CH-]C(=O)O, 49.0
- C#CC=C=CCC([O])=O: C#CC=C=CCC(=O)[O-], 86.3
- [C]#CCC=C=CC: [C-]#CCC=C=CC, 68.5
- [C]#CCC=C=CC#N: [C-]#CCC=C=CC#N, 78.2
- [C]#CCC=C=C[SiH3]: [C-]#CCC=C=C[SiH3], 70.9